Computed bond dissociation enthalpy by substituent (isolated molecules, 298.15 K, ±0.02 eV)

substituent,molecule,product,bond dissociation enthalpy (eV)
vinyl,C=CCCC(C=C)CN,C=CCC[C](C=C)CN + [H],3.652
trimethylsilyl,C=CCCC(CN)[Si](C)(C)C,C=CCC[C](CN)[Si](C)(C)C + [H],4.104
aminomethyl,C=CCCC(CN)CN,C=CCC[C](CN)CN + [H],4.203
trifluoromethyl,C=CCCC(CN)C(F)(F)F,C=CCC[C](CN)C(F)(F)F + [H],4.288
H,C=CCCCCN,C=CCC[CH]CN + [H],4.302
fluoro,C=CCCC(F)CN,C=CCC[C](F)CN + [H],4.307

substituent,molecule,product,bond dissociation enthalpy (eV)
aminomethyl,CC(=O)NCCCCN,CC(=O)N[CH]CCCN + [H],3.931
methoxycarbonyl,COC(=O)CCCNC(C)=O,COC(=O)CC[CH]NC(C)=O + [H],3.964
carboxy,CC(=O)NCCCC(=O)O,CC(=O)N[CH]CCC(=O)O + [H],3.966
hydroxy,CC(=O)NCCCO,CC(=O)N[CH]CCO + [H],3.986
methoxymethyl,COCCCCNC(C)=O,COCCC[CH]NC(C)=O + [H],3.999
2-oxopropyl,CC(=O)CCCCNC(C)=O,CC(=O)CCC[CH]NC(C)=O + [H],4.002
fluoro,CC(=O)NCCCF,CC(=O)N[CH]CCF + [H],4.013
methylthio,CSCCCNC(C)=O,CSCC[CH]NC(C)=O + [H],4.015
mercapto,CC(=O)NCCCS,CC(=O)N[CH]CCS + [H],4.025
methyl,CCCCNC(C)=O,CCC[CH]NC(C)=O + [H],4.051
carbamoyl,CC(=O)NCCCC(N)=O,CC(=O)N[CH]CCC(N)=O + [H],4.051
isopropyl,CC(=O)NCCCC(C)C,CC(=O)N[CH]CCC(C)C + [H],4.057
nitro,CC(=O)NCCC[N+](=O)[O-],CC(=O)N[CH]CC[N+](=O)[O-] + [H],4.059
cyclopropyl,CC(=O)NCCCC1CC1,CC(=O)N[CH]CCC1CC1 + [H],4.065
hydroxymethyl,CC(=O)NCCCCO,CC(=O)N[CH]CCCO + [H],4.074
4-fluorophenyl,CC(=O)NCCCc1ccc(F)cc1,CC(=O)N[CH]CCc1ccc(F)cc1 + [H],4.086
trifluoromethyl,CC(=O)NCCCC(F)(F)F,CC(=O)N[CH]CCC(F)(F)F + [H],4.094
phenyl,CC(=O)NCCCc1ccccc1,CC(=O)N[CH]CCc1ccccc1 + [H],4.095
dihydroxyboryl,CC(=O)NCCCB(O)O,CC(=O)N[CH]CCB(O)O + [H],4.160
2-hydroxyethyl,CC(=O)NCCCCCO,CC(=O)N[CH]CCCCO + [H],4.167